## Enthalpies of isomers (computed, isolated molecules, 298.15 K, ±0.3 kcal/mol)

### C13H13ClO

isomer: enthalpy above the lowest of these (kcal/mol)
C=C(C)/C=C\[C@@H](C=O)c1ccc(Cl)cc1: 3.6
C=C(C)/C=C/[C@@H](C=O)c1ccc(Cl)cc1: 0.0

### C14H14N6S

C#Cc1[nH]c(C#N)c2c1S[C@@H](Cc1ncn[nH]1)[C@H]2N(C)C: 0.3
C#Cc1[nH]c(C#N)c2c1S[C@@H](Cc1ncn[nH]1)[C@@H]2N(C)C: 0.0

### C3H6O3S

CS[C@@H]1COOO1: 126.3
C[S@@](=O)[C@@H]1COO1: 108.7
CS[C@@H]1OCOO1: 77.9
COOC(=O)CS: 63.6
O=CC(O)(O)CS: 6.5
O=C(O)COCS: 4.0
COC(=O)[C@@H](O)S: 3.5
COC(=O)OCS: 0.0